Calculated positions (Å) and forces (eV/Å, ±0.009), one bond to hydrogen stretched or pressed. Atoms in the order of the SMILES, hydrogens last

| molecule | bond | relaxed length (Å) | length (Å) | force on H, away from its neighbour (eV/Å) | energy above the relaxed shape (eV) |
| --- | --- | --- | --- | --- | --- |
| C[Si](C)(C)CC[C@H](Cl)[C@@H]1CO1 | C10–H28 | 1.08 | 1.19 | -2.75 | 0.16 |
| C=CC[C@H](N)C(=O)NCN(C)C | C9–H22 | 1.09 | 1.31 | -3.90 | 0.52 |

**C[Si](C)(C)CC[C@H](Cl)[C@@H]1CO1**

28
positions, forces
C -1.64 2.15 -0.07 0.00 -0.01 0.00
Si -1.36 0.64 -1.13 0.00 -0.01 0.02
C -2.49 -0.74 -0.55 0.02 -0.01 -0.01
C -1.70 1.04 -2.91 0.00 -0.01 -0.02
C 0.43 0.08 -0.97 0.02 0.02 -0.02
C 0.83 -0.36 0.44 -0.03 -0.02 -0.01
C 2.29 -0.77 0.54 0.00 0.00 0.03
Cl 2.59 -2.29 -0.37 0.00 -0.01 0.00
C 2.80 -1.00 1.94 0.05 -0.04 -0.01
C 1.92 -1.31 3.07 1.06 -1.18 1.98
O 2.45 0.01 2.90 -0.06 -0.09 0.05
H -1.00 2.98 -0.38 0.01 0.01 0.00
H -1.44 1.95 0.98 0.00 0.00 -0.01
H -2.67 2.49 -0.15 -0.01 0.00 0.00
H -2.38 -0.93 0.52 0.01 -0.01 0.01
H -3.53 -0.48 -0.73 -0.01 0.00 0.00
H -2.27 -1.67 -1.08 -0.01 0.01 0.00
H -1.05 1.84 -3.27 0.01 0.00 0.00
H -2.73 1.38 -3.05 0.00 0.00 0.00
H -1.55 0.17 -3.56 0.00 0.01 0.01
H 0.60 -0.73 -1.67 0.00 0.00 0.01
H 1.08 0.91 -1.29 -0.01 -0.02 0.01
H 0.21 -1.20 0.76 0.01 0.01 0.00
H 0.68 0.45 1.15 0.00 0.01 0.01
H 2.91 -0.02 0.06 0.01 0.00 0.00
H 3.83 -1.32 1.99 0.00 0.00 0.00
H 0.86 -1.40 2.91 0.02 -0.04 0.09
H 2.37 -1.92 3.99 -1.06 1.37 -2.13

**C=CC[C@H](N)C(=O)NCN(C)C**

29
positions, forces
C -0.23 -1.88 2.94 -0.04 0.04 -0.01
C -0.32 -0.63 2.47 0.02 -0.02 0.00
C -1.61 0.09 2.24 0.00 0.02 0.03
C -1.92 0.22 0.74 0.02 -0.03 -0.03
N -2.09 -1.06 0.04 0.03 -0.02 0.00
C -0.85 1.08 0.06 -0.01 0.08 0.03
O -0.38 2.05 0.63 0.00 -0.02 -0.01
N -0.53 0.70 -1.19 0.05 -0.02 -0.26
C 0.45 1.40 -2.00 -1.11 0.11 -3.03
N 1.77 0.82 -2.03 -0.22 -0.03 -0.26
C 1.77 -0.51 -2.62 0.02 -0.03 -0.02
C 2.40 0.80 -0.72 -0.04 0.01 0.07
H -1.11 -2.44 3.21 0.00 0.00 0.00
H 0.73 -2.36 3.07 0.03 -0.01 0.00
H 0.58 -0.09 2.21 -0.02 -0.01 0.01
H -1.56 1.09 2.66 0.00 -0.01 -0.01
H -2.43 -0.45 2.71 0.01 0.01 -0.01
H -2.85 0.78 0.63 -0.01 0.01 0.00
H -1.43 -1.73 0.42 -0.01 0.02 -0.01
H -3.02 -1.43 0.21 -0.02 0.00 0.01
H -1.00 -0.13 -1.52 0.02 0.01 0.00
H 0.01 1.46 -3.23 1.33 -0.16 3.66
H 0.53 2.41 -1.59 -0.06 -0.01 -0.16
H 1.30 -0.47 -3.61 0.01 0.02 0.02
H 1.24 -1.25 -2.01 0.00 0.00 0.00
H 2.79 -0.85 -2.75 0.00 0.00 0.02
H 3.43 0.47 -0.83 -0.01 0.01 -0.01
H 1.89 0.11 -0.02 0.02 0.02 -0.02
H 2.38 1.79 -0.29 0.00 0.00 0.00